## Bonds broken and formed, calculated (gas phase, 298.15 K, bond dissociation enthalpies in kJ/mol, ±1.8 kJ/mol)

CC#CCF + C -> CC#CCC + F
Broken: C-F in CC#CCF 410, C-H in C 438
Formed: C-C in CC#CCC 327, F-H in F 570
ΔH = 848 - 897 = -49 kJ/mol

CC#CCN(C)C + ClCl -> Cl + CN(C)CC#CCCl
Broken: H-C in CC#CCN(C)C 380, Cl-Cl in ClCl 242
Formed: H-Cl in Cl 431, C-Cl in CN(C)CC#CCCl 293
ΔH = 622 - 724 = -102 kJ/mol

CC#CF + ClCl -> Cl + FC#CCCl
Broken: H-C in CC#CF 387, Cl-Cl in ClCl 242
Formed: H-Cl in Cl 431, C-Cl in FC#CCCl 297
ΔH = 629 - 728 = -99 kJ/mol

CC#C[N+](=O)[O-] + O -> CC#CO + O=[NH+][O-]
Broken: C-N in CC#C[N+](=O)[O-] 323, O-H in O 496
Formed: C-O in CC#CO 504, N-H in O=[NH+][O-] 294
ΔH = 819 - 798 = 21 kJ/mol

CC#C[SiH3] + S -> CS + C#C[SiH3]
Broken: C-C in CC#C[SiH3] 524, S-H in S 380
Formed: C-S in CS 311, C-H in C#C[SiH3] 551
ΔH = 904 - 862 = 42 kJ/mol

CC(=O)C#CCC(F)F + S -> FC(F)S + CC#CC(C)=O
Broken: C-C in CC(=O)C#CCC(F)F 341, S-H in S 380
Formed: C-S in FC(F)S 316, C-H in CC#CC(C)=O 378
ΔH = 721 - 694 = 27 kJ/mol